Computed electron affinities of radicals (gas phase, 298.15 K, machine-learned potential, ±0.6 kcal/mol):

radical: anion, electron affinity (kcal/mol)
[NH]Cc1cccc(NC(=O)CO)c1: [NH-]Cc1cccc(NC(=O)CO)c1, 30.2
[NH]Cc1ccncn1: [NH-]Cc1ccncn1, 30.4
COc1ccc(C[N]OC(C)=O)cc1: COc1ccc(C[N-]OC(C)=O)cc1, 33.2
NCc1cccc(NC(=O)[CH]O)c1: NCc1cccc(NC(=O)[CH-]O)c1, 34.1
C=C[N]CC1CCSC1: C=C[N-]CC1CCSC1, 36.0
[NH]C(CO)CCN: [NH-]C(CO)CCN, 36.6
C=CC(OC=C[CH]C#N)[N+](=O)[O-]: C=CC(OC=C[CH-]C#N)[N+](=O)[O-], 44.7
O=C(Oc1ncsn1)C1CC[C](S(=O)(=O)NC2CCCS2)CC1: O=C(Oc1ncsn1)C1CC[C-](S(=O)(=O)NC2CCCS2)CC1, 46.9
[CH2]C(=O)ONCc1ccc(OC)cc1: [CH2-]C(=O)ONCc1ccc(OC)cc1, 48.6
Cc1ccc(C=CCC[O])cc1: Cc1ccc(C=CCC[O-])cc1, 49.4
NCCC(N)C[O]: NCCC(N)C[O-], 51.9
O=C(Oc1ncsn1)[C]1CCC(S(=O)(=O)NC2CCCS2)CC1: O=C(Oc1ncsn1)[C-]1CCC(S(=O)(=O)NC2CCCS2)CC1, 52.1
CC(C)CC([O])CCN: CC(C)CC([O-])CCN, 54.1
[CH2]C(=O)N=Cc1ccc(C#N)cc1: [CH2-]C(=O)N=Cc1ccc(C#N)cc1, 59.1
NCc1cccc(NC(=O)C[O])c1: NCc1cccc(NC(=O)C[O-])c1, 67.4
NCc1cccc([N]C(=O)CO)c1: NCc1cccc([N-]C(=O)CO)c1, 71.5